**Isomers of C7H9F, computed (isolated molecules, 298.15 K, ±1.5 kJ/mol)**

isomer	enthalpy above the lowest of these (kJ/mol)
C#CC[C@@H](F)C(=C)C	0.0
C#CC[C@@H]1C[C@H]1CF	42.2